**Bond dissociation enthalpies (computed, gas phase, 298.15 K, from a machine-learned potential, ±0.02 eV)**

**CNCOc1ccsn1**

bond	radicals formed	bond dissociation enthalpy (eV)
C-O	[CH2]NC + [O]c1ccsn1	3.034
C-N	methyl radical ([CH3]) + [NH]COc1ccsn1	3.733
C-N	C[NH] + [CH2]Oc1ccsn1	3.840
C-H	[CH2]NCOc1ccsn1 + hydrogen atom ([H])	4.066
C-H	CN[CH]Oc1ccsn1 + hydrogen atom ([H])	4.258
N-H	C[N]COc1ccsn1 + hydrogen atom ([H])	4.316
C-O	CNC[O] + [c]1ccsn1	4.616
C-H	CNCOc1c[c]sn1 + hydrogen atom ([H])	5.072
C-H	CNCOc1[c]csn1 + hydrogen atom ([H])	5.101

**NCCNC(=O)C(N)Br**

bond	radicals formed	bond dissociation enthalpy (eV)
C-Br	N[CH]C(=O)NCCN + bromine atom ([Br])	2.483
C-C	[CH2]N + [CH2]NC(=O)C(N)Br	3.410
C-C	NCCN[C]=O + N[CH]Br	3.694
C-N	NCCNC(=O)[CH]Br + amino radical ([NH2])	3.718
C-H	NCCNC(=O)[C](N)Br + hydrogen atom ([H])	3.776
C-N	amino radical ([NH2]) + [CH2]CNC(=O)C(N)Br	3.828
C-H	NC[CH]NC(=O)C(N)Br + hydrogen atom ([H])	4.022
C-H	N[CH]CNC(=O)C(N)Br + hydrogen atom ([H])	4.069
C-N	[CH2]CN + [NH]C(=O)C(N)Br	4.327
N-H	[NH]CCNC(=O)C(N)Br + hydrogen atom ([H])	4.336
C-N	[NH]CCN + NC(Br)[C]=O	4.393
N-H	[NH]C(Br)C(=O)NCCN + hydrogen atom ([H])	4.522
N-H	NCC[N]C(=O)C(N)Br + hydrogen atom ([H])	4.741